Effects of one substituent (computed, isolated molecules, 298.15 K, machine-learned potential, ±0.02 eV):

Bond dissociation enthalpy:

substituent: molecule, product, bond dissociation enthalpy (eV)
mercapto: O=[N+]([O-])NCCCS, O=[N+]([O-])NC[CH]CS + [H], 4.240
H: CCCN[N+](=O)[O-], C[CH]CN[N+](=O)[O-] + [H], 4.318
nitro: O=[N+]([O-])CCCN[N+](=O)[O-], O=[N+]([O-])C[CH]CN[N+](=O)[O-] + [H], 4.338
amino: NCCCN[N+](=O)[O-], NC[CH]CN[N+](=O)[O-] + [H], 4.353
fluoro: O=[N+]([O-])NCCCF, O=[N+]([O-])NC[CH]CF + [H], 4.359
methoxy: COCCCN[N+](=O)[O-], COC[CH]CN[N+](=O)[O-] + [H], 4.368
hydroxy: O=[N+]([O-])NCCCO, O=[N+]([O-])NC[CH]CO + [H], 4.374

methyl: Cc1cccc(CCC(C)C)c1, Cc1cccc(C[CH]C(C)C)c1 + [H], 4.306
ethyl: CCc1cccc(CCC(C)C)c1, CCc1cccc(C[CH]C(C)C)c1 + [H], 4.306
tert-butyl: CC(C)CCc1cccc(C(C)(C)C)c1, CC(C)[CH]Cc1cccc(C(C)(C)C)c1 + [H], 4.306
isopropyl: CC(C)CCc1cccc(C(C)C)c1, CC(C)[CH]Cc1cccc(C(C)C)c1 + [H], 4.307
methoxy: COc1cccc(CCC(C)C)c1, COc1cccc(C[CH]C(C)C)c1 + [H], 4.307
hydroxymethyl: CC(C)CCc1cccc(CO)c1, CC(C)[CH]Cc1cccc(CO)c1 + [H], 4.307
carbamoyl: CC(C)CCc1cccc(C(N)=O)c1, CC(C)[CH]Cc1cccc(C(N)=O)c1 + [H], 4.308
fluoro: CC(C)CCc1cccc(F)c1, CC(C)[CH]Cc1cccc(F)c1 + [H], 4.308
ethynyl: C#Cc1cccc(CCC(C)C)c1, C#Cc1cccc(C[CH]C(C)C)c1 + [H], 4.308
acetyl: CC(=O)c1cccc(CCC(C)C)c1, CC(=O)c1cccc(C[CH]C(C)C)c1 + [H], 4.308
nitro: CC(C)CCc1cccc([N+](=O)[O-])c1, CC(C)[CH]Cc1cccc([N+](=O)[O-])c1 + [H], 4.310
benzyl: CC(C)CCc1cccc(Cc2ccccc2)c1, CC(C)[CH]Cc1cccc(Cc2ccccc2)c1 + [H], 4.310
cyano: CC(C)CCc1cccc(C#N)c1, CC(C)[CH]Cc1cccc(C#N)c1 + [H], 4.311
trifluoromethyl: CC(C)CCc1cccc(C(F)(F)F)c1, CC(C)[CH]Cc1cccc(C(F)(F)F)c1 + [H], 4.312
bromo: CC(C)CCc1cccc(Br)c1, CC(C)[CH]Cc1cccc(Br)c1 + [H], 4.312
vinyl: C=Cc1cccc(CCC(C)C)c1, C=Cc1cccc(C[CH]C(C)C)c1 + [H], 4.320
mercapto: CC(C)CCc1cccc(S)c1, CC(C)[CH]Cc1cccc(S)c1 + [H], 4.321
formyl: CC(C)CCc1cccc(C=O)c1, CC(C)[CH]Cc1cccc(C=O)c1 + [H], 4.321
carboxy: CC(C)CCc1cccc(C(=O)O)c1, CC(C)[CH]Cc1cccc(C(=O)O)c1 + [H], 4.322
H: CC(C)CCc1ccccc1, CC(C)[CH]Cc1ccccc1 + [H], 4.324

Proton affinity:

substituent: molecule, product, proton affinity (eV)
nitrooxy: COC(=O)COC(=O)CO[N+](=O)[O-], COC(=O)COC(=[OH+])CO[N+](=O)[O-], 8.302
nitro: COC(=O)COC(=O)C[N+](=O)[O-], COC(=O)COC(=[OH+])C[N+](=O)[O-], 8.439
fluoro: COC(=O)COC(=O)CF, COC(=O)COC(=[OH+])CF, 8.461
chloro: COC(=O)COC(=O)CCl, COC(=O)COC(=[OH+])CCl, 8.530
bromo: COC(=O)COC(=O)CBr, COC(=O)COC(=[OH+])CBr, 8.684
methylsulfonyl: COC(=O)COC(=O)CS(C)(=O)=O, COC(=O)COC(=[OH+])CS(C)(=O)=O, 8.690
hydroxy: COC(=O)COC(=O)CO, COC(=O)COC(=[OH+])CO, 8.692
ethynyl: C#CCC(=O)OCC(=O)OC, C#CCC(=[OH+])OCC(=O)OC, 8.721
peroxycarboxy: COC(=O)COC(=O)CC(=O)OO, COC(=O)COC(=[OH+])CC(=O)OO, 8.728
mercapto: COC(=O)COC(=O)CS, COC(=O)COC(=[OH+])CS, 8.798
H: COC(=O)COC(C)=O, COC(=O)COC(C)=[OH+], 8.825
vinyl: C=CCC(=O)OCC(=O)OC, C=CCC(=[OH+])OCC(=O)OC, 8.852
methylthio: COC(=O)COC(=O)CSC, COC(=O)COC(=[OH+])CSC, 8.900
methoxy: COCC(=O)OCC(=O)OC, COCC(=[OH+])OCC(=O)OC, 8.908
acetoxy: COC(=O)COC(=O)COC(C)=O, COC(=O)COC(=[OH+])COC(C)=O, 8.910
phenyl: COC(=O)COC(=O)Cc1ccccc1, COC(=O)COC(=[OH+])Cc1ccccc1, 8.951
carboxy: COC(=O)COC(=O)CC(=O)O, COC(=O)COC(=[OH+])CC(=O)O, 9.020
hydroxymethyl: COC(=O)COC(=O)CCO, COC(=O)COC(=[OH+])CCO, 9.027
amino: COC(=O)COC(=O)CN, COC(=O)COC(=[OH+])CN, 9.095
acetyl: COC(=O)COC(=O)CC(C)=O, COC(=O)COC(=[OH+])CC(C)=O, 9.114